Enthalpies of isomers, computed (gas phase, 298.15 K)

C8H11F3O2 (±0.2 kcal/mol):

{"isomer": "C=C(CO/C=C\\CC)OC(F)(F)F", "delta_h_relative_to_the_lowest_isomer_listed_kcal_per_mol": 0.0}
{"isomer": "C=C(CO/C=C/CC)OC(F)(F)F", "delta_h_relative_to_the_lowest_isomer_listed_kcal_per_mol": 0.1}

C6H6O2 (±0.18 kcal/mol):

{"isomer": "C=C/C=C\\C(=O)C=O", "delta_h_relative_to_the_lowest_isomer_listed_kcal_per_mol": 1.7}
{"isomer": "C=C/C=C/C(=O)C=O", "delta_h_relative_to_the_lowest_isomer_listed_kcal_per_mol": 0.0}

C5H7BrO3 (±0.19 kcal/mol):

{"isomer": "O=C(O)C/C=C(/O)CBr", "delta_h_relative_to_the_lowest_isomer_listed_kcal_per_mol": 3.8}
{"isomer": "O=C(O)C/C=C(\\O)CBr", "delta_h_relative_to_the_lowest_isomer_listed_kcal_per_mol": 0.0}

C9H9N3O2 (±0.2 kcal/mol):

{"isomer": "N/C=C\\C=N/c1ccc([N+](=O)[O-])cc1", "delta_h_relative_to_the_lowest_isomer_listed_kcal_per_mol": 7.8}
{"isomer": "N/C=C/C=N/c1ccc([N+](=O)[O-])cc1", "delta_h_relative_to_the_lowest_isomer_listed_kcal_per_mol": 5.3}
{"isomer": "N/C=C\\C=N\\c1ccc([N+](=O)[O-])cc1", "delta_h_relative_to_the_lowest_isomer_listed_kcal_per_mol": 0.0}
{"isomer": "N/C=C/C=N\\c1ccc([N+](=O)[O-])cc1", "delta_h_relative_to_the_lowest_isomer_listed_kcal_per_mol": 5.7}

C12H13ClO (±0.2 kcal/mol):

{"isomer": "COc1ccc(/C(=C/Cl)C2CC2)cc1", "delta_h_relative_to_the_lowest_isomer_listed_kcal_per_mol": 0.0}
{"isomer": "COc1ccc(/C(=C\\Cl)C2CC2)cc1", "delta_h_relative_to_the_lowest_isomer_listed_kcal_per_mol": 0.7}

C7H11F2NS (±0.2 kcal/mol):

{"isomer": "C=C[C@H](N/C=C\\SC)C(F)F", "delta_h_relative_to_the_lowest_isomer_listed_kcal_per_mol": 0.0}
{"isomer": "C=C[C@H](N/C=C/SC)C(F)F", "delta_h_relative_to_the_lowest_isomer_listed_kcal_per_mol": 1.7}

C14H20N2O3 (±0.3 kcal/mol):

{"isomer": "N#C[C@H]1CC[C@]2([N+](=O)[O-])CCC[C@@H]3CCC[C@]32OC1", "delta_h_relative_to_the_lowest_isomer_listed_kcal_per_mol": 1.7}
{"isomer": "N#C[C@H]1CC[C@@]2([N+](=O)[O-])CCC[C@H]3CCC[C@]32OC1", "delta_h_relative_to_the_lowest_isomer_listed_kcal_per_mol": 0.0}
{"isomer": "N#C[C@H]1CC[C@]2([N+](=O)[O-])CCC[C@@H]3CCC[C@@]32OC1", "delta_h_relative_to_the_lowest_isomer_listed_kcal_per_mol": 0.6}
{"isomer": "N#C[C@H]1CC[C@]2([N+](=O)[O-])CCC[C@H]3CCC[C@@]32OC1", "delta_h_relative_to_the_lowest_isomer_listed_kcal_per_mol": 18.8}

C11H10O (±0.5 kcal/mol):

{"isomer": "Cc1cocc1-c1ccccc1", "delta_h_relative_to_the_lowest_isomer_listed_kcal_per_mol": 0.0}
{"isomer": "c1ccc(Cc2ccoc2)cc1", "delta_h_relative_to_the_lowest_isomer_listed_kcal_per_mol": 3.9}
{"isomer": "C#C[C@H]1Cc2ccccc2CO1", "delta_h_relative_to_the_lowest_isomer_listed_kcal_per_mol": 35.4}
{"isomer": "C#Cc1cc(C=O)ccc1CC", "delta_h_relative_to_the_lowest_isomer_listed_kcal_per_mol": 26.4}